**Bonds broken and formed (calculated, isolated molecules, 298.15 K, bond dissociation enthalpies in kJ/mol, machine-learned potential, ±2 kJ/mol)**

Cc1c(O)ccnc1N + chlorine, ClCl -> Nc1nccc(O)c1Cl + chloromethane, CCl: ΔH -84.9 kJ/mol
  broken: C-C in Cc1c(O)ccnc1N 438.9, Cl-Cl in chlorine, ClCl 242.0
  formed: C-Cl in Nc1nccc(O)c1Cl 416.1, C-Cl in chloromethane, CCl 349.7

Cc1c[nH]c(B(O)O)n1 + ammonia, N -> NB(O)O + Cc1c[nH]cn1: ΔH -39.9 kJ/mol
  broken: B-C in Cc1c[nH]c(B(O)O)n1 537.6, N-H in ammonia, N 448.6
  formed: B-N in NB(O)O 538.6, C-H in Cc1c[nH]cn1 487.5